# Calculated electron affinities of radicals (gas phase, 298.15 K, ±0.6 kcal/mol)

radical	anion	electron affinity (kcal/mol)
CC(C)(C)c1cc([O])oc1S(C)(=O)=O	CC(C)(C)c1cc([O-])oc1S(C)(=O)=O	62.5
[CH2]S(=O)(=O)c1oc(O)cc1C(C)(C)C	[CH2-]S(=O)(=O)c1oc(O)cc1C(C)(C)C	56.3
CC(C)(C)c1cc([S])oc1N	CC(C)(C)c1cc([S-])oc1N	43.2
CC(C)(C)c1cc(S)oc1[NH]	CC(C)(C)c1cc(S)oc1[NH-]	39.3
CC(C)(C)c1oc(C[O])cc1Cc1ccccc1	CC(C)(C)c1oc(C[O-])cc1Cc1ccccc1	49.3
CC(C)(C)c1oc([NH])cc1C(F)(F)F	CC(C)(C)c1oc([NH-])cc1C(F)(F)F	39.1
CC(C)c1cc(-c2ccccc2)oc1C[O]	CC(C)c1cc(-c2ccccc2)oc1C[O-]	55.7
CC(C)c1cc(Br)oc1[NH]	CC(C)c1cc(Br)oc1[NH-]	34.8
[CH2]S(=O)(=O)c1oc(Br)cc1C(C)C	[CH2-]S(=O)(=O)c1oc(Br)cc1C(C)C	60.0
CC(C)c1cc(C=O)c(C[O])o1	CC(C)c1cc(C=O)c(C[O-])o1	61.7